A distorted molecule, calculated forces (eV/Å, ±0.009) and positions (Å). Atoms in the order of the SMILES, hydrogens last

Nc1nc(=O)[nH]cc1O

Energy above the relaxed shape: 3.271 eV

14
forces, positions
N 1.765 0.289 0.719 -0.778 -1.796 1.013
C -8.744 -1.302 -2.230 -0.406 -0.722 0.311
N 5.059 2.626 -0.804 -1.548 -0.304 -0.436
C -6.856 0.367 -3.870 -1.170 0.830 -1.270
O 4.084 -2.353 4.666 -2.016 1.308 -2.240
N -0.754 -15.356 11.861 -0.036 1.542 -1.096
C 0.607 0.627 -0.481 0.985 1.046 -0.279
C 2.541 2.018 -0.079 0.795 -0.125 0.385
O 2.594 0.564 1.219 1.654 -0.790 1.182
H -1.607 -0.076 -0.850 -1.581 -2.324 0.866
H 1.549 -0.679 1.144 -0.146 -2.244 1.592
H 2.751 14.525 -10.384 0.097 2.191 -1.555
H -1.299 -0.452 -0.181 1.966 1.589 -0.227
H -1.691 -0.799 -0.731 2.469 -0.269 1.446

Bond to hydrogen, length, relaxed length, force on H away from its neighbour:
N1–H10 0.972 1.002 1.497
N1–H11 0.967 1.001 2.012
N6–H12 0.806 1.004 18.064
C7–H13 1.122 1.080 -1.362
O9–H14 1.003 0.959 -1.982